## Tautomers, computed (gas phase, 298.15 K, machine-learned potential, ±0.3 kcal/mol)

| tautomer A | tautomer B | ΔH (A to B) (kcal/mol) | ΔG (A to B) (kcal/mol) |
| --- | --- | --- | --- |
| CN=C(O)NCN | CNC(=O)NCN | -17.1 | -17.2 |
| CNC(O)=NCN | CNC(=O)NCN | -13.2 | -14.0 |